## Bond dissociation enthalpies, computed (gas phase, 298.15 K, from a machine-learned potential, ±2 kJ/mol)

### Cc1ccc(CC(Br)c2ccc(Cl)cc2)cc1

| bond | radicals formed | bond dissociation enthalpy (kJ/mol) |
| --- | --- | --- |
| C-Br | Cc1ccc(C[CH]c2ccc(Cl)cc2)cc1 + [Br] | 252.3 |
| C-C | [CH2]c1ccc(C)cc1 + Clc1ccc([CH]Br)cc1 | 280.4 |
| C-H | Cc1ccc([CH]C(Br)c2ccc(Cl)cc2)cc1 + [H] | 366.5 |
| C-H | Cc1ccc(C[C](Br)c2ccc(Cl)cc2)cc1 + [H] | 371.2 |
| C-H | [CH2]c1ccc(CC(Br)c2ccc(Cl)cc2)cc1 + [H] | 374.2 |
| C-Cl | Cc1ccc(CC(Br)c2cc[c]cc2)cc1 + [Cl] | 406.6 |
| C-C | Cc1cc[c]cc1 + [CH2]C(Br)c1ccc(Cl)cc1 | 428.7 |
| C-C | [CH3] + Clc1ccc(C(Br)Cc2cc[c]cc2)cc1 | 433.2 |
| C-C | Cc1ccc(C[CH]Br)cc1 + Clc1cc[c]cc1 | 433.7 |
| C-H | Cc1c[c]c(CC(Br)c2ccc(Cl)cc2)cc1 + [H] | 470.3 |
| C-H | Cc1[c]cc(CC(Br)c2ccc(Cl)cc2)cc1 + [H] | 470.9 |
| C-H | Cc1ccc(CC(Br)c2[c]cc(Cl)cc2)cc1 + [H] | 473.9 |
| C-H | Cc1ccc(CC(Br)c2c[c]c(Cl)cc2)cc1 + [H] | 479.5 |

### C=Cc1ccc2ccc(S(C)(=O)=O)cc2n1

| bond | radicals formed | bond dissociation enthalpy (kJ/mol) |
| --- | --- | --- |
| C-S | C=Cc1ccc2ccc([S](=O)=O)cc2n1 + [CH3] | 300.4 |
| C-S | C=Cc1ccc2cc[c]cc2n1 + C[S](=O)=O | 345.0 |
| C-H | [CH2]S(=O)(=O)c1ccc2ccc(C=C)nc2c1 + [H] | 436.2 |
| C-H | C=[C]c1ccc2ccc(S(C)(=O)=O)cc2n1 + [H] | 440.5 |
| C-H | [CH]=Cc1ccc2ccc(S(C)(=O)=O)cc2n1 + [H] | 462.9 |
| C-C | [CH]=C + CS(=O)(=O)c1ccc2cc[c]nc2c1 | 468.2 |
| C-H | C=Cc1[c]cc2ccc(S(C)(=O)=O)cc2n1 + [H] | 469.4 |
| C-H | C=Cc1c[c]c2ccc(S(C)(=O)=O)cc2n1 + [H] | 471.6 |
| C-H | C=Cc1ccc2[c]cc(S(C)(=O)=O)cc2n1 + [H] | 473.2 |
| C-H | C=Cc1ccc2c[c]c(S(C)(=O)=O)cc2n1 + [H] | 480.1 |
| C-H | C=Cc1ccc2ccc(S(C)(=O)=O)[c]c2n1 + [H] | 487.1 |

### FC(F)(F)Oc1nsc(Br)n1

| bond | radicals formed | bond dissociation enthalpy (kJ/mol) |
| --- | --- | --- |
| C-Br | FC(F)(F)Oc1n[c]sn1 + [Br] | 334.6 |
| C-O | F[C](F)F + [O]c1nsc(Br)n1 | 340.3 |
| C-O | [O]C(F)(F)F + Brc1n[c]ns1 | 466.2 |
| C-F | [F] + F[C](F)Oc1nsc(Br)n1 | 530.7 |

### ONC1CCCC(Cl)C1

| bond | radicals formed | bond dissociation enthalpy (kJ/mol) |
| --- | --- | --- |
| N-O | [OH] + [NH]C1CCCC(Cl)C1 | 266.5 |
| C-N | [NH]O + ClC1C[CH]CCC1 | 295.4 |
| O-H | [O]NC1CCCC(Cl)C1 + [H] | 314.8 |
| N-H | O[N]C1CCCC(Cl)C1 + [H] | 340.9 |
| C-Cl | ONC1C[CH]CCC1 + [Cl] | 358.9 |
| C-H | ON[C]1CCCC(Cl)C1 + [H] | 392.7 |
| C-H | ONC1CCC[C](Cl)C1 + [H] | 403.6 |
| C-H | ONC1C[CH]CC(Cl)C1 + [H] | 414.8 |
| C-H | ONC1[CH]CCC(Cl)C1 + [H] | 418.1 |
| C-H | ONC1CC[CH]C(Cl)C1 + [H] | 421.4 |
| C-H | ONC1[CH]C(Cl)CCC1 + [H] | 423.5 |

### CN(C)c1coc(F)n1

| bond | radicals formed | bond dissociation enthalpy (kJ/mol) |
| --- | --- | --- |
| C-N | [CH3] + C[N]c1coc(F)n1 | 287.9 |
| C-H | [CH2]N(C)c1coc(F)n1 + [H] | 387.4 |
| C-N | C[N]C + Fc1n[c]co1 | 438.7 |
| C-H | CN(C)c1[c]oc(F)n1 + [H] | 467.9 |
| C-F | CN(C)c1co[c]n1 + [F] | 550.3 |